Calculated vibrations (gas phase, harmonic):

**C#CC[C@H](C=C)C[C@H](C=C)c1ccccc1, C16H18**

Frequencies (harmonic, cm-1): 27, 33, 48, 60, 81, 86, 115, 139, 166, 211, 245, 272, 304, 329, 333, 362, 380, 410, 430, 495, 524, 592, 627, 636, 644, 650, 691, 711, 715, 770, 807, 849, 856, 879, 916, 927, 936, 937, 940, 969, 986, 1003, 1019, 1020, 1022, 1029, 1051, 1083, 1100, 1115, 1127, 1172, 1173, 1201, 1210, 1236, 1259, 1274, 1296, 1307, 1322, 1323, 1344, 1353, 1365, 1378, 1395, 1459, 1465, 1482, 1486, 1492, 1532, 1632, 1652, 1689, 1692, 2172, 3035, 3044, 3046, 3055, 3085, 3093, 3133, 3136, 3141, 3145, 3170, 3172, 3186, 3194, 3206, 3231, 3232, 3463
Zero-point energy: 758.3 kJ/mol
Entropy at 298.15 K (vibrations below 60 cm^-1 counted as 60): 540.7 J/(mol K)
Rotational constants (GHz): 0.777, 0.300, 0.286

**COc1ccc(CC[C@H](N)Br)cc1, C10H14BrNO**

Frequencies (harmonic, cm-1): 23, 42, 50, 90, 126, 149, 230, 251, 265, 283, 329, 359, 363, 396, 423, 441, 508, 512, 526, 582, 646, 719, 739, 801, 818, 826, 833, 859, 946, 956, 979, 1007, 1032, 1056, 1084, 1123, 1151, 1183, 1187, 1196, 1204, 1214, 1229, 1242, 1288, 1313, 1335, 1344, 1371, 1377, 1447, 1456, 1475, 1480, 1495, 1507, 1518, 1556, 1629, 1665, 1673, 3020, 3031, 3051, 3079, 3088, 3106, 3143, 3157, 3165, 3180, 3204, 3218, 3531, 3624
Zero-point energy: 595.2 kJ/mol
Entropy at 298.15 K (vibrations below 60 cm^-1 counted as 60): 486.6 J/(mol K)
Rotational constants (GHz): 1.231, 0.251, 0.238

**C(=C/c1cccc([C@H]2CO2)c1)/c1ccccc1, C16H14O**

Frequencies (harmonic, cm-1): 26, 30, 43, 66, 115, 151, 158, 196, 250, 264, 346, 388, 410, 421, 444, 499, 516, 535, 596, 618, 628, 702, 710, 716, 738, 749, 780, 812, 827, 861, 862, 889, 923, 932, 939, 960, 989, 991, 998, 1006, 1014, 1016, 1017, 1049, 1099, 1101, 1109, 1155, 1164, 1172, 1176, 1185, 1199, 1208, 1247, 1261, 1280, 1319, 1334, 1346, 1357, 1405, 1441, 1480, 1485, 1520, 1529, 1533, 1621, 1630, 1649, 1656, 1684, 3107, 3138, 3140, 3160, 3173, 3175, 3180, 3182, 3190, 3190, 3199, 3204, 3206, 3208
Zero-point energy: 663.8 kJ/mol
Entropy at 298.15 K (vibrations below 60 cm^-1 counted as 60): 498.7 J/(mol K)
Rotational constants (GHz): 0.697, 0.319, 0.246

**C(=C\c1cccc([C@H]2CO2)c1)/c1ccccc1, C16H14O**

Frequencies (harmonic, cm-1): 15, 46, 52, 61, 87, 137, 145, 223, 223, 273, 316, 340, 401, 408, 448, 474, 511, 549, 585, 613, 627, 650, 700, 707, 743, 761, 801, 851, 854, 865, 868, 888, 917, 924, 930, 970, 985, 986, 992, 1004, 1014, 1017, 1032, 1050, 1101, 1102, 1109, 1152, 1172, 1174, 1182, 1187, 1201, 1233, 1252, 1280, 1284, 1320, 1341, 1349, 1354, 1369, 1430, 1480, 1484, 1516, 1530, 1535, 1624, 1633, 1649, 1655, 1688, 3106, 3138, 3150, 3157, 3173, 3174, 3179, 3181, 3191, 3195, 3198, 3202, 3206, 3209
Zero-point energy: 663.2 kJ/mol
Entropy at 298.15 K (vibrations below 60 cm^-1 counted as 60): 507.0 J/(mol K)
Rotational constants (GHz): 0.993, 0.196, 0.167